**Calculated reaction thermochemistry (gas phase, 298.15 K, ±3 kJ/mol)**

reaction: type | ΔH (kJ/mol)
C=C(O)C[Si](C)(C)C + bromine, BrBr → C[Si](C)(C)CC(O)(Br)CBr: addition of bromine to the C=C bond | -108.2
C=C(O)C[Si](C)(C)C + chlorine, ClCl → C=C(O)C[Si](C)(C)CCl + hydrogen chloride, Cl: chlorination of a saturated carbon | -109.9
C=C(O)C[Si](C)(C)C + hydrogen chloride, Cl → CC(O)(Cl)C[Si](C)(C)C: addition of hydrogen chloride to the C=C bond | -61.0
C=C(O)C[Si](C)(C)C + methane, C → vinyl alcohol, C=CO + CC[Si](C)(C)C: exchange of groups with methane | 42.2
C=C(O)C[Si](C)(C)C + hydrogen bromide, Br → CC(O)(Br)C[Si](C)(C)C: addition of hydrogen bromide to the C=C bond | -65.5
C=C(O)C[Si](C)(C)C + water, O → C[Si](C)(C)CC(O)CO: addition of water to the C=C bond | -16.0
C=C(O)C[Si](C)(C)C + hydrogen bromide, Br → C[Si](C)(C)CC(O)CBr: addition of hydrogen bromide to the C=C bond | -51.2
C=C(O)C[Si](C)(C)C + hydrogen, [H][H] → CC(O)C[Si](C)(C)C: hydrogenation of the C=C bond | -99.4
C=C(O)Cc1ccc(C#N)cc1 + nitric acid, O[N+](=O)[O-] → C=C(O)Cc1ccc(C#N)c([N+](=O)[O-])c1 + water, O: nitration of the aromatic ring with nitric acid | -98.9
C=C(O)Cc1ccc(C#N)cc1 + chlorine, ClCl → C=C(O)Cc1ccc(C#N)cc1Cl + hydrogen chloride, Cl: chlorination of the aromatic ring | -118.5
C=C(O)Cc1ccc(C#N)cc1 + hydrogen chloride, Cl → CC(O)(Cl)Cc1ccc(C#N)cc1: addition of hydrogen chloride to the C=C bond | -71.6
C=C(O)Cc1ccc(C#N)cc1 + chlorine, ClCl → C=C(O)Cc1ccc(C#N)c(Cl)c1 + hydrogen chloride, Cl: chlorination of the aromatic ring | -114.2
C=C(O)Cc1ccc(C#N)cc1 + nitric acid, O[N+](=O)[O-] → C=C(O)Cc1ccc(C#N)cc1[N+](=O)[O-] + water, O: nitration of the aromatic ring with nitric acid | -109.2
C=C(O)Cc1ccc(C#N)cc1 + bromine, BrBr → N#Cc1ccc(CC(O)(Br)CBr)cc1: addition of bromine to the C=C bond | -111.7
C=C(O)Cc1ccc(C#N)cc1 + hydrogen bromide, Br → N#Cc1ccc(CC(O)CBr)cc1: addition of hydrogen bromide to the C=C bond | -54.8
C=C(O)Cc1ccc(C#N)cc1 + methane, C → hydrogen cyanide, C#N + C=C(O)Cc1ccc(C)cc1: exchange of groups with methane | 38.6
C=C(O)Cc1ccc(C)cc1 + bromine, BrBr → Cc1ccc(CC(O)(Br)CBr)cc1: addition of bromine to the C=C bond | -117.9
C=C(O)Cc1ccc(C)cc1 + methane, C → C=C(C)O + Cc1ccc(C)cc1: exchange of groups with methane | 9.8
C=C(O)Cc1ccc(C)cc1 + nitric acid, O[N+](=O)[O-] → C=C(O)Cc1ccc(C)cc1[N+](=O)[O-] + water, O: nitration of the aromatic ring with nitric acid | -124.8
C=C(O)Cc1ccc(C)cc1 + hydrogen chloride, Cl → Cc1ccc(CC(O)CCl)cc1: addition of hydrogen chloride to the C=C bond | -46.5
C=C(O)Cc1ccc(C)cc1 + nitric acid, O[N+](=O)[O-] → C=C(O)Cc1ccc(C)c([N+](=O)[O-])c1 + water, O: nitration of the aromatic ring with nitric acid | -121.0
C=C(O)Cc1ccc(C)cc1 + hydrogen bromide, Br → Cc1ccc(CC(O)CBr)cc1: addition of hydrogen bromide to the C=C bond | -56.5
C=C(O)Cc1ccc(C)cc1 + hydrogen chloride, Cl → Cc1ccc(CC(C)(O)Cl)cc1: addition of hydrogen chloride to the C=C bond | -75.1
C=C(O)Cc1ccc(C)cc1 + chlorine, ClCl → C=C(O)Cc1ccc(C)cc1Cl + hydrogen chloride, Cl: chlorination of the aromatic ring | -124.7
C=C(O)Cc1ccc(F)cc1 + chlorine, ClCl → C=C(O)Cc1ccc(F)c(Cl)c1 + hydrogen chloride, Cl: chlorination of the aromatic ring | -111.9
C=C(O)Cc1ccc(F)cc1 + hydrogen bromide, Br → OC(CBr)Cc1ccc(F)cc1: addition of hydrogen bromide to the C=C bond | -55.6
C=C(O)Cc1ccc(F)cc1 + nitric acid, O[N+](=O)[O-] → C=C(O)Cc1ccc(F)c([N+](=O)[O-])c1 + water, O: nitration of the aromatic ring with nitric acid | -97.4
C=C(O)Cc1ccc(F)cc1 + hydrogen, [H][H] → CC(O)Cc1ccc(F)cc1: hydrogenation of the C=C bond | -110.9
C=C(O)Cc1ccc(F)cc1 + methane, C → C=C(C)O + Cc1ccc(F)cc1: exchange of groups with methane | 9.4
C=C(O)Cc1ccc(F)cc1 + methane, C → vinyl alcohol, C=CO + CCc1ccc(F)cc1: exchange of groups with methane | 32.3
C=C(O)Cc1ccc(F)cc1 + chlorine, ClCl → C=C(O)Cc1ccc(F)cc1Cl + hydrogen chloride, Cl: chlorination of the aromatic ring | -119.2
C=C(O)Cc1ccc(F)cc1 + chlorine, ClCl → C=C(O)C(Cl)c1ccc(F)cc1 + hydrogen chloride, Cl: chlorination of a saturated carbon | -114.7
C=C(O)Cc1ccc(OC)cc1 + chlorine, ClCl → C=C(O)C(Cl)c1ccc(OC)cc1 + hydrogen chloride, Cl: chlorination of a saturated carbon | -117.8
C=C(O)Cc1ccc(OC)cc1 + water, O → COc1ccc(CC(O)CO)cc1: addition of water to the C=C bond | -24.6
C=C(O)Cc1ccc(OC)cc1 + chlorine, ClCl → C=C(O)Cc1ccc(OCCl)cc1 + hydrogen chloride, Cl: chlorination of a saturated carbon | -126.5
C=C(O)Cc1ccc(OC)cc1 + chlorine, ClCl → C=C(O)Cc1ccc(OC)cc1Cl + hydrogen chloride, Cl: chlorination of the aromatic ring | -124.6
C=C(O)Cc1ccc(OC)cc1 + hydrogen bromide, Br → COc1ccc(CC(O)CBr)cc1: addition of hydrogen bromide to the C=C bond | -56.7
C=C(O)Cc1ccc(OC)cc1 + methane, C → vinyl alcohol, C=CO + CCc1ccc(OC)cc1: exchange of groups with methane | 33.2
C=C(O)Cc1ccc(OC)cc1 + bromine, BrBr → COc1ccc(CC(O)(Br)CBr)cc1: addition of bromine to the C=C bond | -118.6
C=C(O)Cc1ccc(OC)cc1 + nitric acid, O[N+](=O)[O-] → C=C(O)Cc1ccc(OC)c([N+](=O)[O-])c1 + water, O: nitration of the aromatic ring with nitric acid | -104.8
C=C(O)Cc1ccco1 + chlorine, ClCl → C=C(O)Cc1ccc(Cl)o1 + hydrogen chloride, Cl: chlorination of the aromatic ring | -112.3
C=C(O)Cc1ccco1 + hydrogen chloride, Cl → OC(CCl)Cc1ccco1: addition of hydrogen chloride to the C=C bond | -49.1
C=C(O)Cc1ccco1 + nitric acid, O[N+](=O)[O-] → C=C(O)Cc1occc1[N+](=O)[O-] + water, O: nitration of the aromatic ring with nitric acid | -124.3
C=C(O)Cc1ccco1 + water, O → CC(O)(O)Cc1ccco1: addition of water to the C=C bond | -77.2
C=C(O)Cc1ccco1 + hydrogen chloride, Cl → CC(O)(Cl)Cc1ccco1: addition of hydrogen chloride to the C=C bond | -76.7
C=C(O)Cc1ccco1 + water, O → OCC(O)Cc1ccco1: addition of water to the C=C bond | -27.7
C=C(O)Cc1ccco1 + hydrogen bromide, Br → CC(O)(Br)Cc1ccco1: addition of hydrogen bromide to the C=C bond | -82.2
C=C(O)Cc1ccco1 + chlorine, ClCl → C=C(O)C(Cl)c1ccco1 + hydrogen chloride, Cl: chlorination of a saturated carbon | -113.5
C=CC=C(O)CC1CC1 + hydrogen bromide, Br → CC(Br)C=C(O)CC1CC1: addition of hydrogen bromide to the C=C bond | -66.1
C=CC=C(O)CC1CC1 + hydrogen, [H][H] → C=CC=C(O)CC(C)C: opening of the three-membered ring with hydrogen | -158.4
C=CC=C(O)CC1CC1 + 1,3-butadiene, C=CC=C → C=CC1CC=CCC1(O)CC1CC1: Diels-Alder reaction with 1,3-butadiene | -140.3
C=CC=C(O)CC1CC1 + ethylene, C=C → OC1(CC2CC2)C=CCCC1: Diels-Alder reaction with ethylene | -153.7
C=CC=C(O)CC1CC1 + hydrogen, [H][H] → CCC=C(O)CC1CC1: hydrogenation of the C=C bond | -106.4
C=CC=C(O)CC1CC1 + hydrogen chloride, Cl → CC(Cl)C=C(O)CC1CC1: addition of hydrogen chloride to the C=C bond | -51.2
C=CC=C(O)CC1CC1 + methane, C → C=C(O)CC1CC1 + propene, C=CC: exchange of groups with methane | 32.3
C=CC=C(O)CC1CC1 + water, O → OCCC=C(O)CC1CC1: addition of water to the C=C bond | -30.2
C=CC=C(O)Cc1cccs1 + chlorine, ClCl → C=CC=C(O)Cc1cc(Cl)cs1 + hydrogen chloride, Cl: chlorination of the aromatic ring | -113.1
C=CC=C(O)Cc1cccs1 + methane, C → C=C(O)Cc1cccs1 + propene, C=CC: exchange of groups with methane | 34.1
C=CC=C(O)Cc1cccs1 + chlorine, ClCl → C=CC=C(O)Cc1ccc(Cl)s1 + hydrogen chloride, Cl: chlorination of the aromatic ring | -105.3
C=CC=C(O)Cc1cccs1 + hydrogen chloride, Cl → CC(Cl)C=C(O)Cc1cccs1: addition of hydrogen chloride to the C=C bond | -55.5
C=CC=C(O)Cc1cccs1 + water, O → OCCC=C(O)Cc1cccs1: addition of water to the C=C bond | -32.3
C=CC=C(O)Cc1cccs1 + water, O → C=CC(O)C(O)Cc1cccs1: addition of water to the C=C bond | -8.9
C=CC=C(O)Cc1cccs1 + nitric acid, O[N+](=O)[O-] → C=CC=C(O)Cc1sccc1[N+](=O)[O-] + water, O: nitration of the aromatic ring with nitric acid | -127.3
C=CC=C(O)Cc1cccs1 + chlorine, ClCl → C=CC=C(O)C(Cl)c1cccs1 + hydrogen chloride, Cl: chlorination of a saturated carbon | -113.9
C=CCC(=C)O + chlorine, ClCl → C=CC(Cl)C(=C)O + hydrogen chloride, Cl: chlorination of a saturated carbon | -117.9
C=CCC(=C)O + hydrogen, [H][H] → C=C(O)CCC: hydrogenation of the C=C bond | -128.0
C=CCC(=C)O + hydrogen bromide, Br → C=CCC(O)CBr: addition of hydrogen bromide to the C=C bond | -54.8
C=CCC(=C)O + methane, C → 1-butene, C=CCC + vinyl alcohol, C=CO: exchange of groups with methane | 31.0
C=CCC(=C)O + water, O → C=CCC(C)(O)O: addition of water to the C=C bond | -78.0
C=CCC(=C)O + 1,3-butadiene, C=CC=C → C=CCC1(O)CC=CCC1: Diels-Alder reaction with 1,3-butadiene | -159.3
C=CCC(=C)O + 1,3-butadiene, C=CC=C → C=C(O)CC1CC=CCC1: Diels-Alder reaction with 1,3-butadiene | -168.8
C=CCC(=C)O + hydrogen chloride, Cl → C=C(O)CCCCl: addition of hydrogen chloride to the C=C bond | -67.2
C=CCCC(=C)O + hydrogen, [H][H] → C=C(O)CCCC: hydrogenation of the C=C bond | -126.6
C=CCCC(=C)O + water, O → C=C(O)CCC(C)O: addition of water to the C=C bond | -56.7
C=CCCC(=C)O + bromine, BrBr → C=CCCC(O)(Br)CBr: addition of bromine to the C=C bond | -114.2
C=CCCC(=C)O + 1,3-butadiene, C=CC=C → C=C(O)CCC1CC=CCC1: Diels-Alder reaction with 1,3-butadiene | -166.8
C=CCCC(=C)O + water, O → C=CCCC(C)(O)O: addition of water to the C=C bond | -74.4
C=CCCC(=C)O + chlorine, ClCl → C=CC(Cl)CC(=C)O + hydrogen chloride, Cl: chlorination of a saturated carbon | -127.4
C=CCCC(=C)O + bromine, BrBr → C=C(O)CCC(Br)CBr: addition of bromine to the C=C bond | -124.6
C=CCCC(=C)O + 1,3-butadiene, C=CC=C → C=CCCC1(O)CC=CCC1: Diels-Alder reaction with 1,3-butadiene | -155.8
C=CCCC(O)=CC(=C)C + hydrogen bromide, Br → C=CCCC(O)C(Br)C(=C)C: addition of hydrogen bromide to the C=C bond | -39.3
C=CCCC(O)=CC(=C)C + hydrogen bromide, Br → C=CCCC(O)=CC(C)CBr: addition of hydrogen bromide to the C=C bond | -53.4
C=CCCC(O)=CC(=C)C + hydrogen chloride, Cl → C=CCCC(O)(Cl)CC(=C)C: addition of hydrogen chloride to the C=C bond | -47.9
C=CCCC(O)=CC(=C)C + hydrogen, [H][H] → C=CCCC(O)=CC(C)C: hydrogenation of the C=C bond | -103.8
C=CCCC(O)=CC(=C)C + methane, C → C=C(C)C=C(O)CC + propene, C=CC: exchange of groups with methane | 10.8
C=CCCC(O)=CC(=C)C + bromine, BrBr → C=C(C)C=C(O)CCC(Br)CBr: addition of bromine to the C=C bond | -123.2
C=CCCC(O)=CC(=C)C + bromine, BrBr → C=CCCC(O)=CC(C)(Br)CBr: addition of bromine to the C=C bond | -106.3
C=CCCC(O)=CC(=C)C + 1,3-butadiene, C=CC=C → C=CCCC1(O)CC=CCC1C(=C)C: Diels-Alder reaction with 1,3-butadiene | -138.7
C=CCCC(O)=CC1CC1 + hydrogen, [H][H] → C=CCCC(O)=CC(C)C: opening of the three-membered ring with hydrogen | -149.1
C=CCCC(O)=CC1CC1 + hydrogen chloride, Cl → CC(Cl)CCC(O)=CC1CC1: addition of hydrogen chloride to the C=C bond | -79.0
C=CCCC(O)=CC1CC1 + methane, C → ethylene, C=C + CCCC(O)=CC1CC1: exchange of groups with methane | 21.9
C=CCCC(O)=CC1CC1 + hydrogen, [H][H] → CCCCC(O)=CC1CC1: hydrogenation of the C=C bond | -124.4
C=CCCC(O)=CC1CC1 + water, O → C=CCCC(O)(O)CC1CC1: addition of water to the C=C bond | -59.6
C=CCCC(O)=CC1CC1 + methane, C → 1-butene, C=CCC + CC(O)=CC1CC1: exchange of groups with methane | 12.0
C=CCCC(O)=CC1CC1 + hydrogen bromide, Br → CC(Br)CCC(O)=CC1CC1: addition of hydrogen bromide to the C=C bond | -83.2
C=CCCC(O)=CC1CC1 + hydrogen chloride, Cl → C=CCCC(O)C(Cl)C1CC1: addition of hydrogen chloride to the C=C bond | -45.0